## Reaction thermochemistry (calculated, isolated molecules, 298.15 K, ±3 kJ/mol)

{"reaction": "COC(=O)N1CCC(C(F)(F)F)C1 + chlorine (ClCl) -> COC(=O)N1CC(C(F)(F)F)CC1Cl + hydrogen chloride (Cl)", "type": "chlorination of a saturated carbon", "delta_h_kj_per_mol": -137}